A distorted molecule, calculated positions (Å) and forces (kcal/mol/Å, ±0.2). Atoms in the order of the SMILES, hydrogens last

CC(=O)O[C@H](NCl)C(=O)O

Energy above the relaxed shape: 11.3 kcal/mol

C1: at (1.779, 1.289, -1.582); force (-53.9, -47.5, -5.4)
C2: at (1.154, 0.306, -0.539); force (101.3, 47.8, -8.2)
O3: at (1.808, -0.147, 0.385); force (-21.9, -3.2, -12.1)
O4: at (-0.105, 0.121, -0.739); force (-34.0, -27.7, 3.0)
C5: at (-0.642, -0.776, 0.243); force (-33.1, -18.4, -19.9)
N6: at (-2.066, -0.933, -0.054); force (34.8, -60.3, 5.9)
Cl7: at (-2.218, -1.908, -1.507); force (-3.4, 9.6, 8.3)
C8: at (-0.627, -0.091, 1.570); force (7.6, -48.5, 52.3)
O9: at (-0.813, 1.057, 1.774); force (-3.4, 33.8, -5.5)
O10: at (-0.489, -1.012, 2.589); force (-0.3, 21.1, -17.2)
H11: at (1.484, 0.909, -2.574); force (1.2, 5.4, 6.1)
H12: at (2.827, 1.289, -1.544); force (27.8, 5.6, 11.0)
H13: at (1.290, 2.234, -1.457); force (2.4, 14.7, 2.8)
H14: at (-0.148, -1.799, 0.262); force (-11.9, 35.6, -2.5)
H15: at (-2.511, -0.081, -0.232); force (-12.8, 37.7, -11.0)
H16: at (-0.526, -0.491, 3.410); force (-0.3, -5.7, -7.7)